Isomers (calculated, isolated molecules, 298.15 K)

**C7H12N2O2 (±0.9 kJ/mol)**

isomer	enthalpy above the lowest of these (kJ/mol)
CC(=O)N/C(CC1CC1)=N/O	16.7
CC(=O)N/C(CC1CC1)=N\O	0.0

**C8H14FNO (±0.9 kJ/mol)**

isomer	enthalpy above the lowest of these (kJ/mol)
CC(C)(C)/C=N/C(=O)CCF	0.0
CC(C)(C)/C=N\C(=O)CCF	12.5

**C8H13PSi (±1.9 kJ/mol)**

isomer	enthalpy above the lowest of these (kJ/mol)
CP(C)c1cccc([SiH3])c1	0.0
CP(C)c1ccc([SiH3])cc1	0.5